# Reaction energies, calculated (isolated molecules, 298.15 K, machine-learned potential, ±0.7 kcal/mol)

reaction: type; heat of reaction (kcal/mol); Gibbs energy of reaction (kcal/mol)
- OCc1c[nH]c(-c2ccccc2)n1 → O=Cc1c[nH]c(-c2ccccc2)n1 + hydrogen, [H][H]: loss of hydrogen from the alcohol; 14.7; 6.3
- OCc1c[nH]c(-c2ccccc2)n1 + methane, C → methanol, CO + Cc1c[nH]c(-c2ccccc2)n1: exchange of groups with methane; 5.3; 3.2
- CC(=O)C=C(O)C(=O)O + hydrogen, [H][H] → CC(O)C=C(O)C(=O)O: hydrogenation of the C=O bond; -7.2; 1.2
- CC(=O)C=C(O)C(=O)O + hydrogen, [H][H] → CC(=O)CC(O)C(=O)O: hydrogenation of the C=C bond; -18.8; -10.0
- CCN(C(N)c1ccncn1)C1(N)CCOC1 + chlorine, ClCl → CCN(C(N)c1cc(Cl)ncn1)C1(N)CCOC1 + hydrogen chloride, Cl: chlorination of the aromatic ring; -30.7; -30.0
- CCN(C(N)c1ccncn1)C1(N)CCOC1 + chlorine, ClCl → NC(c1ccncn1)N(CCCl)C1(N)CCOC1 + hydrogen chloride, Cl: chlorination of a saturated carbon; -29.0; -28.9
- C#Cc1cccc(OCC2CC2)c1 + chlorine, ClCl → C#Cc1ccc(Cl)c(OCC2CC2)c1 + hydrogen chloride, Cl: chlorination of the aromatic ring; -27.7; -27.1
- C#Cc1cccc(OCC2CC2)c1 + hydrogen, [H][H] → C=Cc1cccc(OCC2CC2)c1: hydrogenation of the C#C bond to C=C; -40.9; -32.2
- O=CCOc1cccc(O)c1 + methane, C → acetaldehyde, CC=O + COc1cccc(O)c1: exchange of groups with methane; 1.7; 0.1
- O=CCOc1cccc(O)c1 + methylamine, CN → CN=CCOc1cccc(O)c1 + water, O: imine formation with methylamine; -6.0; -4.1
- OCPCC(F)(F)F + methane, C → CC(F)(F)F + CPCO: exchange of groups with methane; -0.5; -2.2
- OCPCC(F)(F)F + chlorine, ClCl → OCPC(Cl)C(F)(F)F + hydrogen chloride, Cl: chlorination of a saturated carbon; -23.5; -23.0
- COC(=O)CC(=O)C(=O)C[N+](=O)[O-] + hydrogen cyanide, C#N → COC(=O)CC(O)(C#N)C(=O)C[N+](=O)[O-]: addition of hydrogen cyanide to the carbonyl group; -13.8; -1.5
- COC(=O)CC(=O)C(=O)C[N+](=O)[O-] + hydrogen cyanide, C#N → COC(=O)CC(=O)C(O)(C#N)C[N+](=O)[O-]: addition of hydrogen cyanide to the carbonyl group; -15.3; -2.7
- CC(C)CNC(=O)C(N)C(=O)O + chlorine, ClCl → CC(C)C(Cl)NC(=O)C(N)C(=O)O + hydrogen chloride, Cl: chlorination of a saturated carbon; -30.0; -29.3
- CC(C)CNC(=O)C(N)C(=O)O + methanol, CO → COC(=O)C(N)C(=O)NCC(C)C + water, O: esterification with methanol; -0.4; 0.2
- COCOC(=O)NCC(C)(C)C + chlorine, ClCl → COCOC(=O)NCC(C)(C)CCl + hydrogen chloride, Cl: chlorination of a saturated carbon; -28.4; -27.8
- COCOC(=O)NCC(C)(C)C + water, O → CC(C)(C)CN + COCOC(=O)O: hydrolysis of the C(=O)-N bond; 10.3; 8.5
- NC(N)C(=O)NCBr + chlorine, ClCl → NC(N)C(=O)NC(Cl)Br + hydrogen chloride, Cl: chlorination of a saturated carbon; -25.1; -24.4
- NC(N)C(=O)NCBr + water, O → NC(N)C(=O)O + NCBr: hydrolysis of the C(=O)-N bond; 4.6; 3.5
- C=CC(SC=CC#N)C(F)(F)F + hydrogen, [H][H] → C=CC(SCCC#N)C(F)(F)F: hydrogenation of the C=C bond; -27.9; -19.7
- C=CC(SC=CC#N)C(F)(F)F + 1,3-butadiene, C=CC=C → C=CC(SC1CC=CCC1C#N)C(F)(F)F: Diels-Alder reaction with 1,3-butadiene; -40.5; -25.7
- NC(=O)Cc1cccc(ON=O)c1 + chlorine, ClCl → NC(=O)C(Cl)c1cccc(ON=O)c1 + hydrogen chloride, Cl: chlorination of a saturated carbon; -26.6; -25.5
- NC(=O)Cc1cccc(ON=O)c1 + chlorine, ClCl → NC(=O)Cc1cccc(ON=O)c1Cl + hydrogen chloride, Cl: chlorination of the aromatic ring; -27.5; -26.5